# Computed bonds broken and formed (gas phase, 298.15 K, bond dissociation enthalpies in kJ/mol, ±3 kJ/mol)

CSCOC(=O)C(N)Cc1ccccc1 + OO → CSCOC(=O)C(N)O + OCc1ccccc1; broken C-C in CSCOC(=O)C(N)Cc1ccccc1 251.4, O-O in OO 209.5; formed C-O in CSCOC(=O)C(N)O 339.3, C-O in OCc1ccccc1 340.2; ΔH 460.9 - 679.5 = -218.6 kJ/mol